## Conformers of C#C[C@@H](C=O)/C=C/C(F)(F)F, computed (gas phase, atoms numbered as in the SMILES, hydrogens last, from a machine-learned potential, ±0.1 kcal/mol)

conformer: shape | relative energy (kcal/mol)
1: C2-C3-C4-O5 -141°; C2-C3-C6-C7 -5°; C6-C7-C8-F9 122° | 0.00
2: C2-C3-C4-O5 140°; C2-C3-C6-C7 5°; C6-C7-C8-F9 -1° | 0.16
3: C2-C3-C4-O5 130°; C2-C3-C6-C7 117°; C6-C7-C8-F9 120° | 1.26
4: C2-C3-C4-O5 -128°; C2-C3-C6-C7 130°; C6-C7-C8-F9 -122° | 1.42
5: C2-C3-C4-O5 143°; C2-C3-C6-C7 -127°; C6-C7-C8-F9 2° | 2.77